Reaction enthalpies from bond strengths (computed, gas phase, 298.15 K, bond dissociation enthalpies in kcal/mol, machine-learned potential, ±0.4 kcal/mol):

C#CC=C (vinylacetylene) + BrBr (bromine) -> Br (hydrogen bromide) + C#CC(=C)Br; broken H-C in C#CC=C (vinylacetylene) 101.1, Br-Br in BrBr (bromine) 46.0; formed H-Br in Br (hydrogen bromide) 87.2, C-Br in C#CC(=C)Br 68.6; ΔH 147.1 - 155.8 = -8.7 kcal/mol